Bond strengths (calculated, gas phase, 298.15 K, from a machine-learned potential, ±2 kJ/mol):

COC(O)C=CCF

{"bond": "C-O", "radicals_formed": "methoxy radical, C[O] + O[CH]C=CCF", "bond_dissociation_enthalpy_kj_per_mol": 314.5}
{"bond": "C-H", "radicals_formed": "CO[C](O)C=CCF + hydrogen atom, [H]", "bond_dissociation_enthalpy_kj_per_mol": 334.8}
{"bond": "C-O", "radicals_formed": "CO[CH]C=CCF + hydroxyl radical, [OH]", "bond_dissociation_enthalpy_kj_per_mol": 351.0}
{"bond": "C-H", "radicals_formed": "COC(O)C=C[CH]F + hydrogen atom, [H]", "bond_dissociation_enthalpy_kj_per_mol": 352.6}
{"bond": "C-O", "radicals_formed": "methyl radical, [CH3] + [O]C(O)C=CCF", "bond_dissociation_enthalpy_kj_per_mol": 353.5}
{"bond": "C-H", "radicals_formed": "[CH2]OC(O)C=CCF + hydrogen atom, [H]", "bond_dissociation_enthalpy_kj_per_mol": 407.1}
{"bond": "C-F", "radicals_formed": "[CH2]C=CC(O)OC + fluorine atom, [F]", "bond_dissociation_enthalpy_kj_per_mol": 408.4}
{"bond": "C-C", "radicals_formed": "CO[CH]O + [CH]=CCF", "bond_dissociation_enthalpy_kj_per_mol": 418.2}
{"bond": "C-C", "radicals_formed": "[CH]=CC(O)OC + [CH2]F", "bond_dissociation_enthalpy_kj_per_mol": 431.5}
{"bond": "O-H", "radicals_formed": "COC([O])C=CCF + hydrogen atom, [H]", "bond_dissociation_enthalpy_kj_per_mol": 446.7}
{"bond": "C-H", "radicals_formed": "COC(O)C=[C]CF + hydrogen atom, [H]", "bond_dissociation_enthalpy_kj_per_mol": 463.9}
{"bond": "C-H", "radicals_formed": "COC(O)[C]=CCF + hydrogen atom, [H]", "bond_dissociation_enthalpy_kj_per_mol": 468.2}

CC(=O)CCSCCO

{"bond": "C-S", "radicals_formed": "[CH2]CC(C)=O + OCC[S]", "bond_dissociation_enthalpy_kj_per_mol": 310.9}
{"bond": "C-S", "radicals_formed": "CC(=O)CC[S] + [CH2]CO", "bond_dissociation_enthalpy_kj_per_mol": 317.3}
{"bond": "C-C", "radicals_formed": "[CH2]C(C)=O + [CH2]SCCO", "bond_dissociation_enthalpy_kj_per_mol": 323.5}
{"bond": "C-C", "radicals_formed": "[CH2]SCCC(C)=O + [CH2]O", "bond_dissociation_enthalpy_kj_per_mol": 339.2}
{"bond": "C-C", "radicals_formed": "acetyl radical, C[C]=O + [CH2]CSCCO", "bond_dissociation_enthalpy_kj_per_mol": 348.3}
{"bond": "C-C", "radicals_formed": "methyl radical, [CH3] + O=[C]CCSCCO", "bond_dissociation_enthalpy_kj_per_mol": 359.8}
{"bond": "C-H", "radicals_formed": "CC(=O)[CH]CSCCO + hydrogen atom, [H]", "bond_dissociation_enthalpy_kj_per_mol": 378.9}
{"bond": "C-H", "radicals_formed": "CC(=O)C[CH]SCCO + hydrogen atom, [H]", "bond_dissociation_enthalpy_kj_per_mol": 385.2}
{"bond": "C-H", "radicals_formed": "CC(=O)CCSC[CH]O + hydrogen atom, [H]", "bond_dissociation_enthalpy_kj_per_mol": 391.8}
{"bond": "C-H", "radicals_formed": "CC(=O)CCS[CH]CO + hydrogen atom, [H]", "bond_dissociation_enthalpy_kj_per_mol": 393.0}
{"bond": "C-O", "radicals_formed": "[CH2]CSCCC(C)=O + hydroxyl radical, [OH]", "bond_dissociation_enthalpy_kj_per_mol": 398.4}
{"bond": "C-H", "radicals_formed": "[CH2]C(=O)CCSCCO + hydrogen atom, [H]", "bond_dissociation_enthalpy_kj_per_mol": 401.7}
{"bond": "O-H", "radicals_formed": "CC(=O)CCSCC[O] + hydrogen atom, [H]", "bond_dissociation_enthalpy_kj_per_mol": 447.4}

NCC1C=CCC=C1

{"bond": "C-C", "radicals_formed": "[CH2]N + [CH]1C=CCC=C1", "bond_dissociation_enthalpy_kj_per_mol": 246.3}
{"bond": "C-H", "radicals_formed": "NCC1C=C[CH]C=C1 + hydrogen atom, [H]", "bond_dissociation_enthalpy_kj_per_mol": 316.8}
{"bond": "C-H", "radicals_formed": "NC[C]1C=CCC=C1 + hydrogen atom, [H]", "bond_dissociation_enthalpy_kj_per_mol": 318.1}
{"bond": "C-N", "radicals_formed": "amino radical, [NH2] + [CH2]C1C=CCC=C1", "bond_dissociation_enthalpy_kj_per_mol": 367.0}
{"bond": "C-H", "radicals_formed": "N[CH]C1C=CCC=C1 + hydrogen atom, [H]", "bond_dissociation_enthalpy_kj_per_mol": 389.4}
{"bond": "N-H", "radicals_formed": "[NH]CC1C=CCC=C1 + hydrogen atom, [H]", "bond_dissociation_enthalpy_kj_per_mol": 421.0}
{"bond": "C-H", "radicals_formed": "NCC1C=[C]CC=C1 + hydrogen atom, [H]", "bond_dissociation_enthalpy_kj_per_mol": 458.9}
{"bond": "C-H", "radicals_formed": "NCC1[C]=CCC=C1 + hydrogen atom, [H]", "bond_dissociation_enthalpy_kj_per_mol": 459.1}

C=CCC(=O)NCC=O

{"bond": "C-C", "radicals_formed": "allyl radical, [CH2]C=C + O=[C]NCC=O", "bond_dissociation_enthalpy_kj_per_mol": 310.6}
{"bond": "C-C", "radicals_formed": "[CH2]NC(=O)CC=C + formyl radical, [CH]=O", "bond_dissociation_enthalpy_kj_per_mol": 324.1}
{"bond": "C-H", "radicals_formed": "C=CCC(=O)N[CH]C=O + hydrogen atom, [H]", "bond_dissociation_enthalpy_kj_per_mol": 333.7}
{"bond": "C-H", "radicals_formed": "C=C[CH]C(=O)NCC=O + hydrogen atom, [H]", "bond_dissociation_enthalpy_kj_per_mol": 350.6}
{"bond": "C-N", "radicals_formed": "C=CCC([NH])=O + [CH2]C=O", "bond_dissociation_enthalpy_kj_per_mol": 380.8}
{"bond": "C-H", "radicals_formed": "C=CCC(=O)NC[C]=O + hydrogen atom, [H]", "bond_dissociation_enthalpy_kj_per_mol": 385.1}
{"bond": "C-C", "radicals_formed": "vinyl radical, [CH]=C + [CH2]C(=O)NCC=O", "bond_dissociation_enthalpy_kj_per_mol": 406.1}
{"bond": "C-N", "radicals_formed": "C=CC[C]=O + [NH]CC=O", "bond_dissociation_enthalpy_kj_per_mol": 410.6}
{"bond": "C-H", "radicals_formed": "C=[C]CC(=O)NCC=O + hydrogen atom, [H]", "bond_dissociation_enthalpy_kj_per_mol": 452.6}
{"bond": "N-H", "radicals_formed": "C=CCC(=O)[N]CC=O + hydrogen atom, [H]", "bond_dissociation_enthalpy_kj_per_mol": 459.5}
{"bond": "C-H", "radicals_formed": "[CH]=CCC(=O)NCC=O + hydrogen atom, [H]", "bond_dissociation_enthalpy_kj_per_mol": 467.5}

Nc1cc(CO)ccn1

{"bond": "C-O", "radicals_formed": "[CH2]c1ccnc(N)c1 + hydroxyl radical, [OH]", "bond_dissociation_enthalpy_kj_per_mol": 344.6}
{"bond": "C-H", "radicals_formed": "Nc1cc([CH]O)ccn1 + hydrogen atom, [H]", "bond_dissociation_enthalpy_kj_per_mol": 348.0}
{"bond": "N-H", "radicals_formed": "[NH]c1cc(CO)ccn1 + hydrogen atom, [H]", "bond_dissociation_enthalpy_kj_per_mol": 397.7}
{"bond": "C-C", "radicals_formed": "Nc1c[c]ccn1 + [CH2]O", "bond_dissociation_enthalpy_kj_per_mol": 413.2}
{"bond": "O-H", "radicals_formed": "Nc1cc(C[O])ccn1 + hydrogen atom, [H]", "bond_dissociation_enthalpy_kj_per_mol": 437.5}
{"bond": "C-N", "radicals_formed": "amino radical, [NH2] + OCc1c[c]ncc1", "bond_dissociation_enthalpy_kj_per_mol": 439.8}
{"bond": "C-H", "radicals_formed": "Nc1cc(CO)c[c]n1 + hydrogen atom, [H]", "bond_dissociation_enthalpy_kj_per_mol": 450.2}
{"bond": "C-H", "radicals_formed": "Nc1[c]c(CO)ccn1 + hydrogen atom, [H]", "bond_dissociation_enthalpy_kj_per_mol": 472.6}
{"bond": "C-H", "radicals_formed": "Nc1cc(CO)[c]cn1 + hydrogen atom, [H]", "bond_dissociation_enthalpy_kj_per_mol": 479.0}

C#COc1cnc(O)s1

{"bond": "C-O", "radicals_formed": "C#C[O] + Oc1nc[c]s1", "bond_dissociation_enthalpy_kj_per_mol": 264.1}
{"bond": "C-O", "radicals_formed": "[C]#C + [O]c1cnc(O)s1", "bond_dissociation_enthalpy_kj_per_mol": 297.0}
{"bond": "O-H", "radicals_formed": "C#COc1cnc([O])s1 + hydrogen atom, [H]", "bond_dissociation_enthalpy_kj_per_mol": 318.4}
{"bond": "C-O", "radicals_formed": "C#COc1cn[c]s1 + hydroxyl radical, [OH]", "bond_dissociation_enthalpy_kj_per_mol": 470.7}
{"bond": "C-H", "radicals_formed": "C#COc1[c]nc(O)s1 + hydrogen atom, [H]", "bond_dissociation_enthalpy_kj_per_mol": 489.2}
{"bond": "C-H", "radicals_formed": "[C]#COc1cnc(O)s1 + hydrogen atom, [H]", "bond_dissociation_enthalpy_kj_per_mol": 529.4}